**Bonds broken and formed, computed (gas phase, 298.15 K, bond dissociation enthalpies in kJ/mol, machine-learned potential, ±2 kJ/mol)**

NC(=O)COCO + chloromethane (CCl) → COCO + NC(=O)CCl: ΔH 9.3 kJ/mol
  broken: O-C in NC(=O)COCO 341.7, C-Cl in chloromethane (CCl) 349.7
  formed: O-C in COCO 346.4, C-Cl in NC(=O)CCl 335.7

C=CC(Cl)OC(C)=N + hydrogen ([H][H]) → C=CCOC(C)=N + hydrogen chloride (Cl): ΔH -57.6 kJ/mol
  broken: C-Cl in C=CC(Cl)OC(C)=N 285.4, H-H in hydrogen ([H][H]) 435.4
  formed: C-H in C=CCOC(C)=N 347.3, Cl-H in hydrogen chloride (Cl) 431.1

C=C(C)Cl + chlorine (ClCl) → chloromethane (CCl) + C=C(Cl)Cl: ΔH -59.2 kJ/mol
  broken: C-C in C=C(C)Cl 424.3, Cl-Cl in chlorine (ClCl) 242.0
  formed: C-Cl in chloromethane (CCl) 349.7, C-Cl in C=C(Cl)Cl 375.8

O=CCCCCCCO + chlorine (ClCl) → O=CCCCCCC(O)Cl + hydrogen chloride (Cl): ΔH -142.9 kJ/mol
  broken: C-H in O=CCCCCCCO 400.8, Cl-Cl in chlorine (ClCl) 242.0
  formed: C-Cl in O=CCCCCCC(O)Cl 354.6, H-Cl in hydrogen chloride (Cl) 431.1